# Bonds broken and formed (computed, isolated molecules, 298.15 K, bond dissociation enthalpies in kJ/mol, ±2 kJ/mol)

C#CC(O)C=CN(C)C + chloromethane, CCl → propyne, C#CC + CN(C)C=CC(O)Cl; broken C-C in C#CC(O)C=CN(C)C 429, C-Cl in chloromethane, CCl 350; formed C-C in propyne, C#CC 528, C-Cl in CN(C)C=CC(O)Cl 283; ΔH 779 - 811 = -32 kJ/mol